Distorted molecules, calculated positions (Å), relaxed positions (Å), forces (eV/Å, ±0.009) and work on the way back, half of force times distance (eV). Atoms in the order of the SMILES, hydrogens last

CC(C)(C)[C@@H](O)CS(C)(=O)=O:

C1: at (-2.319, 0.600, 0.304); relaxed (-2.340, 0.521, 0.296); force (0.899, -2.025, -0.573); work (0.073)
C2: at (-0.854, 1.042, 0.457); relaxed (-0.899, 1.000, 0.463); force (-2.636, -0.017, -1.310); work (0.056)
C3: at (-0.732, 1.777, 1.694); relaxed (-0.771, 1.785, 1.768); force (-2.798, -0.095, 4.071); work (0.205)
C4: at (-0.514, 1.981, -0.670); relaxed (-0.513, 1.916, -0.697); force (-0.183, -2.085, -2.194); work (0.097)
C5: at (0.023, -0.133, 0.480); relaxed (0.072, -0.190, 0.534); force (4.058, -1.640, 2.082); work (0.202)
O6: at (-0.153, -0.953, 1.654); relaxed (-0.219, -0.934, 1.697); force (-6.075, 7.452, -0.232); work (0.266)
C7: at (0.003, -1.059, -0.670); relaxed (-0.005, -1.097, -0.696); force (-2.734, -0.629, -3.347); work (0.066)
S8: at (1.274, -2.216, -0.813); relaxed (1.327, -2.267, -0.784); force (2.265, -2.319, 4.640); work (0.186)
C9: at (2.685, -1.368, -1.292); relaxed (2.727, -1.308, -1.278); force (0.376, 3.166, 0.379); work (0.106)
O10: at (1.542, -2.730, 0.580); relaxed (1.584, -2.749, 0.550); force (-0.635, 1.109, -2.877); work (0.019)
O11: at (1.067, -3.174, -1.828); relaxed (1.042, -3.200, -1.832); force (-1.143, -0.697, -1.115); work (0.026)
H12: at (-2.529, -0.159, 1.044); relaxed (-2.605, -0.179, 1.086); force (-0.161, 0.036, 0.577); work (0.018)
H13: at (-3.016, 1.384, 0.392); relaxed (-3.019, 1.372, 0.347); force (-0.702, 1.011, -0.002); work (-0.005)
H14: at (-2.474, 0.034, -0.633); relaxed (-2.494, 0.035, -0.667); force (0.019, 0.672, 0.043); work (-0.001)
H15: at (-1.035, 1.143, 2.613); relaxed (-1.058, 1.174, 2.620); force (0.438, 0.817, -1.501); work (0.002)
H16: at (-1.403, 2.650, 1.744); relaxed (-1.413, 2.666, 1.735); force (0.064, -0.295, -0.318); work (-0.001)
H17: at (0.195, 2.147, 1.937); relaxed (0.256, 2.120, 1.921); force (2.517, 0.693, 0.177); work (0.066)
H18: at (0.524, 2.219, -0.604); relaxed (0.533, 2.223, -0.625); force (0.723, 0.739, -0.050); work (0.005)
H19: at (-1.174, 2.828, -0.670); relaxed (-1.125, 2.818, -0.671); force (-0.006, 0.434, 0.025); work (-0.002)
H20: at (-0.652, 1.416, -1.667); relaxed (-0.671, 1.448, -1.669); force (0.118, 1.088, 1.270); work (0.015)
H21: at (1.083, 0.287, 0.591); relaxed (1.084, 0.233, 0.604); force (-0.969, -0.331, -0.415); work (0.006)
H22: at (0.362, -1.636, 1.719); relaxed (0.382, -1.688, 1.712); force (5.034, -5.959, -0.222); work (0.206)
H23: at (-0.934, -1.765, -0.623); relaxed (-0.899, -1.718, -0.654); force (1.555, 1.357, -0.127); work (0.061)
H24: at (0.003, -0.555, -1.706); relaxed (0.005, -0.553, -1.640); force (-0.235, -0.591, 1.504); work (0.049)
H25: at (2.901, -0.582, -0.515); relaxed (2.920, -0.531, -0.544); force (-0.407, -0.451, -0.842); work (-0.003)
H26: at (3.553, -1.979, -1.241); relaxed (3.557, -2.008, -1.311); force (0.325, -0.991, -0.317); work (0.026)
H27: at (2.520, -0.893, -2.285); relaxed (2.544, -0.893, -2.266); force (0.294, -0.447, 0.672); work (0.010)

Sum of the work: 1.754 eV. Energy above the relaxed shape: 1.733 eV

C=CC[C@@](N)(O)Cc1ccc(C#N)cc1:

C1: at (4.646, -0.328, -0.417); relaxed (4.646, -0.328, -0.417); force (-0.003, -0.016, 0.006); work (0.000)
C2: at (3.657, -0.602, 0.433); relaxed (3.657, -0.602, 0.433); force (-0.004, 0.028, -0.003); work (0.000)
C3: at (2.586, 0.375, 0.806); relaxed (2.586, 0.375, 0.806); force (0.004, -0.030, -0.011); work (0.000)
C4: at (1.205, -0.050, 0.308); relaxed (1.205, -0.050, 0.308); force (-0.006, 0.012, -0.022); work (0.000)
N5: at (1.224, -0.135, -1.129); relaxed (1.224, -0.135, -1.129); force (0.057, 0.002, 0.031); work (0.000)
O6: at (0.944, -1.298, 0.958); relaxed (0.944, -1.298, 0.958); force (0.023, 0.013, 0.015); work (0.000)
C7: at (0.158, 0.991, 0.741); relaxed (0.158, 0.991, 0.741); force (0.007, 0.028, -0.045); work (0.000)
C8: at (-1.235, 0.626, 0.318); relaxed (-1.235, 0.626, 0.318); force (0.418, 0.172, 0.041); work (0.000)
C9: at (-1.745, 1.054, -0.912); relaxed (-1.745, 1.054, -0.912); force (0.017, 0.001, 0.010); work (0.000)
C10: at (-3.013, 0.678, -1.328); relaxed (-3.013, 0.678, -1.328); force (-0.104, 0.184, -0.423); work (0.000)
C11: at (-3.796, -0.139, -0.510); relaxed (-3.796, -0.139, -0.510); force (-0.018, 1.100, -2.076); work (0.000)
C12: at (-5.108, -0.533, -0.934); relaxed (-5.108, -0.533, -0.934); force (0.044, -0.090, 0.209); work (0.000)
N13: at (-6.167, -0.854, -1.277); relaxed (-6.167, -0.854, -1.277); force (0.049, 0.030, -0.010); work (0.000)
C14: at (-3.244, -0.507, 0.660); relaxed (-3.305, -0.570, 0.723); force (-3.960, -3.949, 3.906); work (0.368)
C15: at (-2.034, -0.185, 1.128); relaxed (-2.034, -0.185, 1.128); force (2.221, 1.081, -0.058); work (0.000)
H16: at (5.397, -1.064, -0.662); relaxed (5.397, -1.064, -0.662); force (0.000, 0.004, -0.001); work (0.000)
H17: at (4.731, 0.646, -0.883); relaxed (4.731, 0.646, -0.883); force (-0.001, 0.000, 0.000); work (0.000)
H18: at (3.589, -1.585, 0.882); relaxed (3.589, -1.585, 0.882); force (0.003, -0.008, 0.003); work (0.000)
H19: at (2.813, 1.356, 0.389); relaxed (2.813, 1.356, 0.389); force (-0.002, 0.006, 0.003); work (0.000)
H20: at (2.528, 0.463, 1.893); relaxed (2.528, 0.463, 1.893); force (0.000, 0.006, -0.001); work (0.000)
H21: at (0.341, -0.467, -1.492); relaxed (0.341, -0.467, -1.492); force (-0.037, -0.008, -0.012); work (0.000)
H22: at (1.953, -0.770, -1.428); relaxed (1.953, -0.770, -1.428); force (-0.010, 0.008, 0.003); work (0.000)
H23: at (0.103, -1.630, 0.634); relaxed (0.103, -1.630, 0.634); force (-0.020, -0.013, -0.013); work (0.000)
H24: at (0.440, 1.951, 0.311); relaxed (0.440, 1.951, 0.311); force (0.015, 0.006, -0.001); work (0.000)
H25: at (0.205, 1.069, 1.827); relaxed (0.205, 1.069, 1.827); force (-0.003, 0.000, 0.009); work (0.000)
H26: at (-1.138, 1.688, -1.544); relaxed (-1.138, 1.688, -1.544); force (-0.004, -0.005, 0.004); work (0.000)
H27: at (-3.404, 1.014, -2.278); relaxed (-3.404, 1.014, -2.278); force (0.050, 0.036, -0.025); work (0.000)
H28: at (-3.920, -1.194, 1.355); relaxed (-3.920, -1.194, 1.355); force (1.452, 1.472, -1.490); work (0.000)
H29: at (-1.658, -0.507, 2.090); relaxed (-1.658, -0.507, 2.090); force (-0.188, -0.067, -0.048); work (0.000)

Sum of the work: 0.368 eV. Energy above the relaxed shape: 0.383 eV

C[S@@](=O)[C@@H](Cl)C[C@H]1CO1:

C1: at (2.216, -1.314, 1.854); relaxed (2.230, -1.292, 1.870); force (0.481, 1.327, 1.229); work (0.028)
S2: at (1.059, 0.093, 1.893); relaxed (1.061, 0.070, 1.892); force (-0.267, -0.969, -0.172); work (0.011)
O3: at (1.803, 1.255, 1.393); relaxed (1.799, 1.263, 1.416); force (0.397, 0.564, -0.107); work (0.000)
C4: at (0.050, -0.459, 0.439); relaxed (0.073, -0.484, 0.455); force (0.979, -0.625, 1.239); work (0.029)
Cl5: at (-0.814, -1.907, 0.934); relaxed (-0.857, -1.921, 0.943); force (-0.417, -0.384, 0.098); work (0.012)
C6: at (-0.815, 0.641, 0.020); relaxed (-0.829, 0.649, 0.009); force (-1.636, -0.164, -0.913); work (0.016)
C7: at (-1.559, 0.293, -1.259); relaxed (-1.550, 0.302, -1.261); force (0.690, 0.535, -0.768); work (0.006)
C8: at (-1.672, 1.268, -2.367); relaxed (-1.648, 1.262, -2.356); force (3.111, 0.179, 2.109); work (0.048)
O9: at (-0.706, 0.158, -2.447); relaxed (-0.709, 0.183, -2.411); force (-1.066, 0.617, 0.939); work (0.026)
H10: at (2.906, -1.118, 2.705); relaxed (2.938, -1.097, 2.670); force (-0.287, -0.055, -0.718); work (0.007)
H11: at (2.729, -1.284, 0.913); relaxed (2.740, -1.289, 0.908); force (0.316, -0.016, -0.436); work (0.003)
H12: at (1.734, -2.237, 2.044); relaxed (1.709, -2.230, 2.046); force (-0.635, -0.833, 0.005); work (0.005)
H13: at (0.746, -0.746, -0.318); relaxed (0.755, -0.776, -0.342); force (0.464, -0.114, -0.603); work (0.011)
H14: at (-1.540, 0.863, 0.788); relaxed (-1.544, 0.884, 0.801); force (-0.316, 0.076, 0.372); work (0.004)
H15: at (-0.209, 1.499, -0.105); relaxed (-0.192, 1.519, -0.155); force (0.681, 0.977, -0.346); work (0.024)
H16: at (-2.317, -0.479, -1.161); relaxed (-2.302, -0.476, -1.190); force (0.116, 0.050, -0.129); work (0.003)
H17: at (-1.174, 2.273, -2.238); relaxed (-1.206, 2.243, -2.235); force (-0.786, -1.210, -0.247); work (0.030)
H18: at (-2.434, 1.154, -3.039); relaxed (-2.466, 1.188, -3.062); force (-1.824, 0.047, -1.553); work (0.048)

Sum of the work: 0.312 eV. Energy above the relaxed shape: 0.306 eV

O=[N+]([O-])/C=C\CO:

O1: at (-1.815, -2.546, -0.199); relaxed (-1.890, -2.538, -0.146); force (-6.160, -8.145, -2.414); work (0.134)
N2: at (-1.104, -1.739, 0.081); relaxed (-1.104, -1.644, 0.141); force (6.092, 5.912, 6.918); work (0.488)
O3: at (-0.453, -1.688, 1.257); relaxed (-0.488, -1.562, 1.199); force (-1.254, 0.180, -3.361); work (0.131)
C4: at (-1.055, -0.651, -0.742); relaxed (-0.902, -0.617, -0.858); force (3.619, 5.074, -5.683); work (0.693)
C5: at (-0.031, 0.344, -0.774); relaxed (-0.073, 0.409, -0.684); force (-3.722, -0.445, 0.856); work (0.102)
C6: at (0.597, 0.813, 0.404); relaxed (0.787, 0.739, 0.490); force (5.440, -2.468, 6.177); work (0.874)
O7: at (1.400, 1.944, 0.278); relaxed (1.468, 1.937, 0.153); force (2.534, 3.375, 0.563); work (0.039)
H8: at (-1.490, -0.653, -1.824); relaxed (-1.494, -0.787, -1.741); force (0.012, -1.063, 2.521); work (0.176)
H9: at (-0.036, 1.184, -1.489); relaxed (-0.006, 1.114, -1.502); force (-0.247, -1.097, -0.480); work (0.038)
H10: at (0.018, 0.852, 1.369); relaxed (0.171, 0.863, 1.383); force (-0.303, -0.024, -1.346); work (-0.033)
H11: at (1.491, 0.084, 0.838); relaxed (1.482, -0.080, 0.689); force (-2.526, 0.207, -1.235); work (0.086)
H12: at (2.187, 2.131, 0.990); relaxed (2.052, 2.166, 0.876); force (-3.487, -1.506, -2.516); work (0.352)

Sum of the work: 3.081 eV. Energy above the relaxed shape: 3.099 eV

CC(C)P(C)(C)=O:

C1: at (0.159, 2.037, -0.403); relaxed (0.130, 2.038, -0.275); force (-1.895, 0.558, 9.357); work (0.627)
C2: at (-0.510, 0.729, 0.184); relaxed (-0.510, 0.729, 0.184); force (0.352, 0.230, -1.096); work (0.000)
C3: at (-0.922, 0.818, 1.653); relaxed (-0.922, 0.818, 1.653); force (0.218, 0.412, -0.186); work (0.000)
P4: at (0.660, -0.644, -0.047); relaxed (0.660, -0.644, -0.047); force (-0.063, -0.040, 0.028); work (0.000)
C5: at (-0.263, -2.141, 0.350); relaxed (-0.263, -2.141, 0.350); force (0.008, -0.030, -0.005); work (0.000)
C6: at (0.924, -0.760, -1.828); relaxed (0.924, -0.760, -1.828); force (-0.021, 0.003, 0.003); work (0.000)
O7: at (1.908, -0.489, 0.729); relaxed (1.908, -0.489, 0.729); force (0.000, -0.002, 0.005); work (0.000)
H8: at (1.052, 2.217, 0.277); relaxed (1.052, 2.217, 0.277); force (-0.666, -0.157, -1.252); work (0.000)
H9: at (-0.549, 2.870, -0.089); relaxed (-0.549, 2.870, -0.089); force (0.788, -0.771, -0.893); work (0.000)
H10: at (0.365, 2.030, -1.339); relaxed (0.365, 2.030, -1.339); force (1.291, -0.094, -5.989); work (0.000)
H11: at (-1.390, 0.514, -0.431); relaxed (-1.390, 0.514, -0.431); force (-0.039, -0.113, 0.046); work (0.000)
H12: at (-0.041, 0.948, 2.281); relaxed (-0.041, 0.948, 2.281); force (0.004, 0.004, 0.025); work (0.000)
H13: at (-1.449, -0.074, 1.988); relaxed (-1.449, -0.074, 1.988); force (0.013, -0.018, -0.082); work (0.000)
H14: at (-1.580, 1.672, 1.804); relaxed (-1.580, 1.672, 1.804); force (-0.017, 0.022, 0.031); work (0.000)
H15: at (0.347, -3.003, 0.088); relaxed (0.347, -3.003, 0.088); force (0.002, -0.017, 0.005); work (0.000)
H16: at (-1.206, -2.188, -0.194); relaxed (-1.206, -2.188, -0.194); force (0.009, 0.005, 0.003); work (0.000)
H17: at (-0.458, -2.172, 1.420); relaxed (-0.458, -2.172, 1.420); force (0.000, 0.001, 0.001); work (0.000)
H18: at (1.500, 0.100, -2.164); relaxed (1.500, 0.100, -2.164); force (0.014, 0.004, -0.007); work (0.000)
H19: at (1.501, -1.661, -2.033); relaxed (1.501, -1.661, -2.033); force (0.004, 0.006, -0.003); work (0.000)
H20: at (-0.018, -0.804, -2.374); relaxed (-0.018, -0.804, -2.374); force (0.003, -0.003, 0.006); work (0.000)

Sum of the work: 0.627 eV. Energy above the relaxed shape: 0.567 eV